## Vibrations of CC(=O)CC(=O)[C@H](O)C=O, C6H8O4 (computed, gas phase, harmonic)

Vibrational wavenumbers, cm⁻¹: 39, 60, 92, 136, 143, 154, 217, 287, 325, 351, 453, 488, 500, 537, 575, 621, 734, 824, 839, 873, 904, 982, 1024, 1041, 1164, 1179, 1199, 1227, 1275, 1330, 1343, 1374, 1401, 1421, 1441, 1473, 1485, 1766, 1767, 1792, 3004, 3032, 3045, 3066, 3116, 3125, 3168, 3677
Zero-point energy: 85.9 kcal/mol
Entropy at 298.15 K (vibrations below 60 cm^-1 counted as 60): 427.7 J/(mol K)
Rotational constants (GHz): 1.748, 1.155, 0.923